Conformers (computed, isolated molecules, atoms numbered as in the SMILES, hydrogens last, machine-learned potential, ±0.4 kJ/mol)

C=C[C@@H](O)CC(=O)COc1ccccc1

conformer  shape                                                                                                                     ΔE (kJ/mol)
1          C1-C2-C3-O4 124°; C2-C3-O4-H20 65°; C2-C3-C5-C6 -64°; C3-C5-C6-O7 -14°; C5-C6-C8-O9 23°; hydrogen bond O4-H···O7 2.09 Å   0.00
2          C1-C2-C3-O4 -1°; C2-C3-O4-H20 -172°; C2-C3-C5-C6 176°; C3-C5-C6-O7 5°; C5-C6-C8-O9 -176°; hydrogen bond O4-H···O7 2.11 Å  2.02
3          C1-C2-C3-O4 -7°; C2-C3-O4-H20 -64°; C2-C3-C5-C6 175°; C3-C5-C6-O7 -64°; C5-C6-C8-O9 33°                                   2.08
4          C1-C2-C3-O4 123°; C2-C3-O4-H20 64°; C2-C3-C5-C6 -66°; C3-C5-C6-O7 -8°; C5-C6-C8-O9 7°; hydrogen bond O4-H···O7 2.11 Å     2.85
5          C1-C2-C3-O4 115°; C2-C3-O4-H20 -52°; C2-C3-C5-C6 -63°; C3-C5-C6-O7 79°; C5-C6-C8-O9 179°                                  4.56

C=CCC(=O)C[C@@H](O)c1cccs1

conformer  shape                                                                                                                      ΔE (kJ/mol)
1          C1-C2-C3-C4 112°; C2-C3-C4-O5 93°; C3-C4-C6-C7 166°; C4-C6-C7-O8 62°; C6-C7-O8-H22 -61°; hydrogen bond O8-H···O5 2.05 Å    0.00
2          C1-C2-C3-C4 127°; C2-C3-C4-O5 3°; C3-C4-C6-C7 -123°; C4-C6-C7-O8 -65°; C6-C7-O8-H22 41°; hydrogen bond O8-H···O5 1.96 Å    0.79
3          C1-C2-C3-C4 130°; C2-C3-C4-O5 15°; C3-C4-C6-C7 178°; C4-C6-C7-O8 60°; C6-C7-O8-H22 -62°; hydrogen bond O8-H···O5 2.08 Å    0.98
4          C1-C2-C3-C4 114°; C2-C3-C4-O5 122°; C3-C4-C6-C7 -136°; C4-C6-C7-O8 -64°; C6-C7-O8-H22 46°; hydrogen bond O8-H···O5 1.96 Å  1.10
5          C1-C2-C3-C4 19°; C2-C3-C4-O5 -101°; C3-C4-C6-C7 -156°; C4-C6-C7-O8 -59°; C6-C7-O8-H22 50°; hydrogen bond O8-H···O5 1.95 Å  1.55

C=CC[C@@H](O)CC(=O)CBr

conformer  shape                                                                                                                      ΔE (kJ/mol)
1          C1-C2-C3-C4 -106°; C2-C3-C4-O5 62°; C3-C4-O5-H17 -48°; C3-C4-C6-C7 179°; C4-C6-C7-O8 -77°                                  0.00
2          C1-C2-C3-C4 120°; C2-C3-C4-O5 63°; C3-C4-O5-H17 -175°; C3-C4-C6-C7 179°; C4-C6-C7-O8 13°; hydrogen bond O5-H···O8 2.09 Å   1.01
3          C1-C2-C3-C4 -121°; C2-C3-C4-O5 -61°; C3-C4-O5-H17 -173°; C3-C4-C6-C7 178°; C4-C6-C7-O8 4°; hydrogen bond O5-H···O8 2.13 Å  1.97
4          C1-C2-C3-C4 -105°; C2-C3-C4-O5 61°; C3-C4-O5-H17 -45°; C3-C4-C6-C7 -65°; C4-C6-C7-O8 83°                                   1.98
5          C1-C2-C3-C4 -9°; C2-C3-C4-O5 169°; C3-C4-O5-H17 -177°; C3-C4-C6-C7 176°; C4-C6-C7-O8 19°; hydrogen bond O5-H···O8 2.09 Å   4.56

C=CC[C@@H](O)CC(=O)CC(C)=O

conformer  shape                                                                                                                       ΔE (kJ/mol)
1          C1-C2-C3-C4 118°; C2-C3-C4-O5 172°; C3-C4-O5-H19 -176°; C3-C4-C6-C7 179°; C4-C6-C7-O8 8°; hydrogen bond O5-H···O8 2.10 Å    0.00
2          C1-C2-C3-C4 120°; C2-C3-C4-O5 172°; C3-C4-O5-H19 -177°; C3-C4-C6-C7 177°; C4-C6-C7-O8 13°; hydrogen bond O5-H···O8 2.10 Å   4.17
3          C1-C2-C3-C4 -120°; C2-C3-C4-O5 -62°; C3-C4-O5-H19 -177°; C3-C4-C6-C7 177°; C4-C6-C7-O8 13°; hydrogen bond O5-H···O8 2.08 Å  4.66
4          C1-C2-C3-C4 113°; C2-C3-C4-O5 161°; C3-C4-O5-H19 68°; C3-C4-C6-C7 -71°; C4-C6-C7-O8 -11°; hydrogen bond O5-H···O8 2.02 Å    5.19

C=CC[C@@H](O)CC(=O)CC(F)(F)F

conformer  shape                                                                                                                      ΔE (kJ/mol)
1          C1-C2-C3-C4 118°; C2-C3-C4-O5 170°; C3-C4-O5-H20 -175°; C3-C4-C6-C7 177°; C4-C6-C7-O8 10°; hydrogen bond O5-H···O8 2.13 Å  0.00
2          C1-C2-C3-C4 119°; C2-C3-C4-O5 172°; C3-C4-O5-H20 -174°; C3-C4-C6-C7 178°; C4-C6-C7-O8 9°; hydrogen bond O5-H···O8 2.12 Å   0.16
3          C1-C2-C3-C4 120°; C2-C3-C4-O5 63°; C3-C4-O5-H20 -171°; C3-C4-C6-C7 -178°; C4-C6-C7-O8 -3°; hydrogen bond O5-H···O8 2.15 Å  0.84
4          C1-C2-C3-C4 123°; C2-C3-C4-O5 63°; C3-C4-O5-H20 -173°; C3-C4-C6-C7 179°; C4-C6-C7-O8 8°; hydrogen bond O5-H···O8 2.12 Å    1.46
5          C1-C2-C3-C4 118°; C2-C3-C4-O5 -179°; C3-C4-O5-H20 68°; C3-C4-C6-C7 -58°; C4-C6-C7-O8 -26°; hydrogen bond O5-H···O8 2.13 Å  2.67

C=CC[C@@H](O)CC(=O)CCN

conformer  shape                                                                                                                      ΔE (kJ/mol)
1          C1-C2-C3-C4 118°; C2-C3-C4-O5 170°; C3-C4-O5-H18 -178°; C3-C4-C6-C7 177°; C4-C6-C7-O8 14°; hydrogen bond O5-H···O8 2.07 Å  0.00
2          C1-C2-C3-C4 119°; C2-C3-C4-O5 173°; C3-C4-O5-H18 -177°; C3-C4-C6-C7 179°; C4-C6-C7-O8 11°; hydrogen bond O5-H···O8 2.06 Å  6.73
3          C1-C2-C3-C4 118°; C2-C3-C4-O5 175°; C3-C4-O5-H18 -64°; C3-C4-C6-C7 176°; C4-C6-C7-O8 -68°                                  10.56
4          C1-C2-C3-C4 119°; C2-C3-C4-O5 171°; C3-C4-O5-H18 -177°; C3-C4-C6-C7 178°; C4-C6-C7-O8 9°; hydrogen bond O5-H···O8 2.09 Å   11.12
5          C1-C2-C3-C4 -105°; C2-C3-C4-O5 63°; C3-C4-O5-H18 -48°; C3-C4-C6-C7 70°; C4-C6-C7-O8 9°                                     11.53